Acidities of CC(=O)Nc1cc(F)oc1-c1ccccc1 (calculated, gas phase, 298.15 K, ±0.6 kcal/mol):

ion formed                       atom  deprotonation enthalpy (kcal/mol)
CC(=O)[N-]c1cc(F)oc1-c1ccccc1    N     337.6
[CH2-]C(=O)Nc1cc(F)oc1-c1ccccc1  C     361.5